A molecule relaxed and distorted: calculated positions (Å); atoms in the order of the SMILES, hydrogens last

## COc1ccc(C[C@@H](C=O)CC=O)cc1

8522 meV higher:
atom x y z
C1 -2.074 4.062 -1.715
O2 -0.764 3.655 -1.205
C3 -0.697 2.702 -0.209
C4 -1.546 1.780 -0.353
C5 -1.295 0.413 0.480
C6 -0.111 0.117 0.951
C7 0.278 -1.061 1.656
C8 1.202 -2.009 0.829
C9 1.610 -3.061 1.579
O10 1.227 -4.290 1.585
C11 0.569 -2.401 -0.471
C12 1.490 -3.164 -1.378
O13 2.617 -3.309 -1.066
C14 0.763 1.241 0.876
C15 0.518 2.341 0.082
H16 -2.065 4.938 -2.092
H17 -2.520 3.371 -2.352
H18 -2.735 3.950 -0.863
H19 -2.495 1.861 -0.574
H20 -1.907 -0.286 0.362
H21 0.716 -0.748 2.581
H22 -0.828 -1.590 1.838
H23 1.865 -1.555 0.456
H24 2.164 -2.819 2.631
H25 -0.060 -1.631 -1.096
H26 -0.474 -3.068 -0.313
H27 0.949 -3.557 -2.312
H28 2.030 1.031 1.188
H29 1.289 3.231 -0.153

Relaxed:
atom x y z
C1 -2.068 4.084 -1.612
O2 -0.785 3.809 -1.084
C3 -0.625 2.616 -0.454
C4 -1.622 1.658 -0.311
C5 -1.338 0.467 0.360
C6 -0.083 0.212 0.894
C7 0.222 -1.085 1.591
C8 1.137 -2.005 0.762
C9 1.498 -3.191 1.622
O10 1.056 -4.303 1.466
C11 0.502 -2.444 -0.540
C12 1.471 -3.145 -1.450
O13 2.652 -3.255 -1.223
C14 0.906 1.190 0.739
C15 0.646 2.375 0.076
H16 -2.002 5.069 -2.060
H17 -2.348 3.355 -2.374
H18 -2.823 4.093 -0.824
H19 -2.613 1.819 -0.707
H20 -2.123 -0.271 0.468
H21 0.703 -0.882 2.551
H22 -0.709 -1.614 1.808
H23 2.067 -1.468 0.554
H24 2.179 -2.973 2.465
H25 0.100 -1.585 -1.085
H26 -0.338 -3.119 -0.358
H27 1.040 -3.558 -2.378
H28 1.895 1.021 1.148
H29 1.407 3.132 -0.042